**Geometry and vibrations (computed, isolated molecules, Å, at the energy minimum)**

FC(F)(F)O[C@H](Cl)Cc1ccc(C(F)(F)F)cc1, C10H7ClF6O

25
FC(F)(F)O[C@H](Cl)Cc1ccc(C(F)(F)F)cc1 C10H7ClF6O
F 0.4229 0.3369 4.3108
C 0.4756 -0.4068 3.2093
F 0.8237 -1.6341 3.5356
F 1.4279 0.1147 2.4325
O -0.7122 -0.4740 2.5697
C -1.2772 0.7591 2.1733
Cl -2.4621 1.3007 3.3907
C -1.9635 0.5454 0.8384
C -0.9621 0.2328 -0.2398
C -0.3459 1.2662 -0.9441
C 0.6161 0.9939 -1.9071
C 0.9681 -0.3249 -2.1703
C 1.9762 -0.6233 -3.2399
F 1.3995 -0.7277 -4.4464
F 2.8998 0.3389 -3.3355
F 2.6179 -1.7739 -3.0159
C 0.3593 -1.3665 -1.4799
C -0.6004 -1.0840 -0.5171
H -0.5115 1.5288 2.1203
H -2.6804 -0.2660 0.9596
H -2.5172 1.4519 0.5998
H -0.6215 2.2931 -0.7412
H 1.0927 1.7991 -2.4467
H 0.6401 -2.3886 -1.6868
H -1.0656 -1.8919 0.0306

Frequencies (harmonic, cm-1): 4, 21, 28, 36, 54, 73, 122, 163, 174, 212, 232, 302, 326, 351, 392, 407, 421, 441, 447, 487, 524, 585, 604, 608, 630, 637, 646, 692, 748, 760, 810, 839, 848, 857, 884, 959, 978, 993, 1039, 1046, 1092, 1125, 1132, 1180, 1200, 1207, 1211, 1216, 1233, 1264, 1283, 1316, 1338, 1352, 1359, 1360, 1419, 1451, 1483, 1561, 1631, 1670, 3071, 3115, 3132, 3176, 3191, 3211, 3214
Zero-point energy: 428.1 kJ/mol
Entropy at 298.15 K (vibrations below 60 cm^-1 counted as 60): 544.4 J/(mol K)
Rotational constants (GHz): 0.738, 0.172, 0.154

CC(=O)O/C=N\Cc1ccc(C#N)cc1, C11H10N2O2

25
CC(=O)O/C=N\Cc1ccc(C#N)cc1 C11H10N2O2
C 2.5927 -0.8814 4.2308
C 2.2646 0.4241 3.5819
O 2.5660 1.5133 3.9725
O 1.5429 0.2061 2.4285
C 1.1728 1.3167 1.6947
N 0.5036 1.2201 0.6364
C 0.1170 -0.1079 0.1911
C -0.6758 -0.0690 -1.0911
C -1.0915 1.1274 -1.6670
C -1.8393 1.1219 -2.8381
C -2.1766 -0.0876 -3.4432
C -2.9521 -0.0970 -4.6496
N -3.5799 -0.1078 -5.6231
C -1.7602 -1.2938 -2.8738
C -1.0155 -1.2754 -1.7065
H 3.1238 -0.6988 5.1574
H 3.2059 -1.4754 3.5560
H 1.6762 -1.4359 4.4199
H 1.5033 2.2612 2.1009
H -0.4798 -0.6000 0.9644
H 1.0041 -0.7305 0.0483
H -0.8227 2.0585 -1.1926
H -2.1638 2.0504 -3.2847
H -2.0222 -2.2285 -3.3472
H -0.6935 -2.2106 -1.2661

Frequencies (harmonic, cm-1): 11, 18, 45, 58, 93, 99, 128, 131, 183, 222, 235, 366, 408, 410, 426, 486, 491, 551, 553, 591, 610, 652, 660, 716, 748, 830, 846, 862, 932, 969, 972, 994, 996, 1011, 1029, 1041, 1072, 1097, 1128, 1194, 1217, 1228, 1233, 1266, 1313, 1331, 1374, 1389, 1412, 1443, 1464, 1478, 1486, 1548, 1613, 1662, 1742, 1836, 2279, 3018, 3055, 3067, 3143, 3174, 3187, 3203, 3209, 3224, 3227
Zero-point energy: 500.5 kJ/mol
Entropy at 298.15 K (vibrations below 60 cm^-1 counted as 60): 508.6 J/(mol K)
Rotational constants (GHz): 2.920, 0.184, 0.173